Tautomers (calculated, isolated molecules, 298.15 K, ±1.7 kJ/mol):

tautomer A,tautomer B,ΔH (A to B) (kJ/mol),ΔG (A to B) (kJ/mol),B at equilibrium (%)
O=CCC=CCO,OC=CC=CCO,17,18,<1
CC(C)(C)c1ccccc1O,CC(C)(C)C1=CC=CCC1=O,67,64,<1